Calculated reaction enthalpies from bond strengths (gas phase, 298.15 K, bond dissociation enthalpies in kJ/mol, ±2 kJ/mol):

C=COC(=O)CC(N)=O + hydrogen chloride, Cl → NC(=O)Cl + vinyl acetate, C=COC(C)=O: ΔH 15.2 kJ/mol
  broken: C-C in C=COC(=O)CC(N)=O 348.7, Cl-H in hydrogen chloride, Cl 431.1
  formed: C-Cl in NC(=O)Cl 353.2, C-H in vinyl acetate, C=COC(C)=O 411.4